Computed geometry (gas phase, Å, at the energy minimum)

15
C3H7FNO2P
N 0.670 0.576 0.535
H -1.953 -0.615 0.480
H -0.128 1.735 -2.036
C -1.277 -1.266 -0.071
F -0.337 1.220 1.270
H -1.349 0.548 -2.505
H 3.298 -0.698 1.381
C 1.683 0.201 1.406
C -0.824 0.989 -1.657
H -1.545 1.462 -0.994
O 1.754 0.498 2.564
H -1.827 -1.761 -0.872
O 2.609 -0.511 0.734
H -0.884 -2.034 0.593
P 0.107 -0.341 -0.827
SMILES: CP(C)N(F)C(=O)O

15
C2H4N2O6S
S 0.876 -0.280 0.749
C -0.173 -1.686 0.808
O -1.758 0.935 1.138
O 0.796 0.130 -2.283
C -0.159 0.759 -1.626
N -0.998 1.597 0.468
O -0.988 2.779 0.280
O 1.000 0.294 2.035
H -1.099 -1.402 1.295
H 1.518 -0.133 -1.683
N 0.072 0.860 -0.203
H 0.365 -2.435 1.385
O 2.024 -0.607 -0.040
O -1.137 1.226 -2.115
H -0.340 -2.036 -0.208
SMILES: CS(=O)(=O)N(C(=O)O)[N+](=O)[O-]

26
C9H8F3NO4S
H 2.778 2.680 1.149
F -4.454 0.851 0.770
C 0.159 -0.320 -0.341
C -4.052 -0.337 0.298
H -2.735 0.200 -2.003
F -4.741 -0.566 -0.823
O 3.647 1.018 -1.012
C -2.570 -0.359 0.061
F -4.424 -1.256 1.194
H 1.319 1.711 1.501
H 3.880 -0.656 -0.850
O 1.432 2.090 -1.266
H 2.952 0.979 1.672
C -2.063 -0.031 -1.190
C -0.690 -0.015 -1.395
C 2.338 1.686 1.122
H -0.276 0.237 -2.359
C -0.344 -0.649 0.912
H -2.120 -0.938 2.079
S 2.295 1.206 -0.569
O 3.571 -1.546 -0.596
C -1.716 -0.670 1.114
C 2.261 -1.557 -0.428
O 1.634 -2.547 -0.196
N 1.585 -0.297 -0.553
H 0.332 -0.914 1.711
SMILES: CS(=O)(=O)N(C(=O)O)c1ccc(C(F)(F)F)cc1

15
C3H5NO5S
C -1.183 1.302 0.696
H 0.355 2.779 0.191
O -0.539 -1.086 -1.919
S -0.629 -1.020 -0.508
O -1.063 2.479 0.972
H 1.591 -1.695 -0.220
O 1.814 0.452 -1.039
C 0.999 1.150 -0.514
H 0.385 -3.007 -0.006
O 1.137 2.438 -0.305
C 0.644 -1.976 0.227
N -0.240 0.586 -0.034
H 0.627 -1.814 1.301
H -2.040 0.700 0.994
O -1.857 -1.287 0.165
SMILES: CS(=O)(=O)N(C=O)C(=O)O